Computed tautomeric equilibria (isolated molecules, 298.15 K, from a machine-learned potential, ±1.7 kJ/mol)

tautomer A: tautomer B, ΔH (A to B) (kJ/mol), ΔG (A to B) (kJ/mol)
NCC(=O)SCC1CC1: N=CC(O)SCC1CC1, 63, 66
NCC(=O)SCC1CC1: NC=C(O)SCC1CC1, 57, 59
CC(F)CCC(=O)O: CC(F)CC=C(O)O, 99, 102
C=C(C)CC(=O)OO: C=C(C)C=C(O)OO, 97, 96
COC(=O)CC(C)(C)F: COC(O)=CC(C)(C)F, 107, 106